Calculated vibrations (gas phase, harmonic)

NC(=O)c1nc(C=O)c[nH]1, C5H5N3O2

Frequencies (harmonic, cm-1): 83, 100, 129, 198, 232, 266, 300, 360, 451, 585, 593, 628, 685, 685, 700, 770, 795, 831, 1001, 1015, 1018, 1098, 1109, 1219, 1293, 1342, 1415, 1436, 1478, 1558, 1581, 1625, 1752, 1762, 2973, 3292, 3599, 3640, 3745
Zero-point energy: 2.935 eV
Entropy at 298.15 K (vibrations below 60 cm^-1 counted as 60): 388.6 J/(mol K)
Rotational constants (GHz): 4.183, 0.749, 0.635

NC(=O)c1nc(CO)c[nH]1, C5H7N3O2

Frequencies (harmonic, cm-1): 43, 82, 126, 154, 203, 263, 307, 356, 383, 450, 516, 583, 626, 659, 675, 692, 760, 796, 802, 980, 1007, 1017, 1070, 1096, 1112, 1189, 1237, 1300, 1352, 1362, 1424, 1433, 1504, 1513, 1557, 1603, 1626, 1760, 3024, 3113, 3282, 3601, 3650, 3747, 3822
Zero-point energy: 3.587 eV
Entropy at 298.15 K (vibrations below 60 cm^-1 counted as 60): 403.1 J/(mol K)
Rotational constants (GHz): 3.039, 0.808, 0.660

NC(=O)c1nc(Cc2ccccc2)c[nH]1, C11H11N3O

Frequencies (harmonic, cm-1): 20, 28, 55, 84, 138, 145, 228, 242, 288, 290, 333, 400, 411, 486, 523, 586, 614, 618, 629, 666, 670, 683, 711, 715, 783, 789, 796, 839, 861, 933, 947, 988, 1001, 1006, 1013, 1020, 1050, 1095, 1100, 1112, 1172, 1197, 1198, 1214, 1230, 1259, 1323, 1333, 1362, 1374, 1426, 1488, 1489, 1504, 1534, 1550, 1591, 1624, 1633, 1656, 1757, 3044, 3085, 3171, 3172, 3186, 3196, 3207, 3282, 3600, 3656, 3747
Zero-point energy: 5.651 eV
Entropy at 298.15 K (vibrations below 60 cm^-1 counted as 60): 475.1 J/(mol K)
Rotational constants (GHz): 2.067, 0.252, 0.244

NCc1c[nH]c(C(=O)O)n1, C5H7N3O2

Frequencies (harmonic, cm-1): 62, 102, 132, 162, 216, 253, 310, 360, 463, 579, 607, 659, 664, 673, 693, 754, 791, 808, 859, 990, 1009, 1016, 1085, 1102, 1182, 1187, 1256, 1278, 1334, 1360, 1423, 1433, 1510, 1516, 1551, 1600, 1663, 1832, 3013, 3069, 3296, 3509, 3598, 3656, 3677
Zero-point energy: 3.614 eV
Entropy at 298.15 K (vibrations below 60 cm^-1 counted as 60): 394.7 J/(mol K)
Rotational constants (GHz): 4.014, 0.725, 0.621